# Electron affinities of radicals, computed (gas phase, 298.15 K, machine-learned potential, ±2 kJ/mol)

radical: anion, electron affinity (kJ/mol)
[CH2]C(=O)NCNc1ccccc1: [CH2-]C(=O)NCNc1ccccc1, 181
CC(=O)NC[N]c1ccccc1: CC(=O)NC[N-]c1ccccc1, 199
CC(=O)[N]CNc1ccccc1: CC(=O)[N-]CNc1ccccc1, 294